## Enthalpies of isomers, computed (gas phase, 298.15 K)

### C7H11NO (±0.8 kJ/mol)

| isomer | relative enthalpy (kJ/mol) |
| --- | --- |
| N#C[C@@H]1CCCC[C@H]1O | 4.6 |
| N#C[C@@H]1CCCC[C@@H]1O | 0.0 |

### C17H28N2O3S (±1.4 kJ/mol)

| isomer | relative enthalpy (kJ/mol) |
| --- | --- |
| CS[C@@H]1C[C@@H](C(=O)N[C@]23CCCC[C@@H]2NCO3)[C@H]1OCC1CC1 | 5.5 |
| CS[C@@H]1C[C@@H](C(=O)N[C@]23CCCC[C@H]2NCO3)[C@@H]1OCC1CC1 | 1.7 |
| CS[C@@H]1C[C@H](C(=O)N[C@@]23CCCC[C@@H]2NCO3)[C@H]1OCC1CC1 | 0.2 |
| CS[C@@H]1C[C@@H](C(=O)N[C@@]23CCCC[C@@H]2NCO3)[C@@H]1OCC1CC1 | 0.0 |

### C4H8S3 (±1.4 kJ/mol)

| isomer | relative enthalpy (kJ/mol) |
| --- | --- |
| CS[C@@H]1CSCS1 | 7.8 |
| CSC1CSSC1 | 0.0 |

### C5H7BrN2O2 (±1.9 kJ/mol)

| isomer | relative enthalpy (kJ/mol) |
| --- | --- |
| C=C[C@@H](N/C=C\Br)[N+](=O)[O-] | 412.9 |
| COc1nc(Br)c(CO)[nH]1 | 94.4 |
| COC(=O)C[C@@](N)(Br)C#N | 50.0 |
| NC(=O)[C@@H]1CC(=O)N(Br)C1 | 34.6 |
| CC(=O)NC[C@@](O)(Br)C#N | 28.6 |
| N#C[C@@](N)(Br)CCC(=O)O | 0.0 |

### C10H10N2O (±2 kJ/mol)

| isomer | relative enthalpy (kJ/mol) |
| --- | --- |
| NC(=O)C1=C[C@@H]1c1ccc(N)cc1 | 133.4 |
| NCc1cc(-c2ccccc2)no1 | 98.2 |
| Nc1ccc(/C=C/C=N/C=O)cc1 | 39.1 |
| OCc1ccc(-c2ccncc2)[nH]1 | 0.0 |

### C12H18N2 (±1 kJ/mol)

| isomer | relative enthalpy (kJ/mol) |
| --- | --- |
| Cc1ccc(/C=C\N(C)CCN)cc1 | 14.7 |
| Cc1ccc(/C=C/N(C)CCN)cc1 | 0.0 |

### C20H35N3O (±1.4 kJ/mol)

| isomer | relative enthalpy (kJ/mol) |
| --- | --- |
| NC[C@@H]1CCCC[C@@]2(CCC[C@H]3C[C@H]4CC[C@H]5CO[C@]453)NNC[C@H]12 | 151.8 |
| NC[C@@H]1CCCC[C@@]2(CCC[C@H]3C[C@@H]4CC[C@@H]5CO[C@@]534)NNC[C@H]12 | 143.5 |
| NC[C@@H]1CCCC[C@]2(CCC[C@@H]3C[C@@H]4CC[C@@H]5CO[C@@]534)NNC[C@H]12 | 139.8 |
| NC[C@@H]1CCCC[C@@]2(CCC[C@H]3C[C@H]4CC[C@@H]5CO[C@@]543)NNC[C@H]12 | 0.0 |

### C12H13N3O2S (±1.2 kJ/mol)

| isomer | relative enthalpy (kJ/mol) |
| --- | --- |
| C[C@@H]1CN[C@@H](C(=O)Oc2scc3nccnc23)C1 | 0.2 |
| C[C@@H]1CN[C@H](C(=O)Oc2scc3nccnc23)C1 | 0.0 |